Conformers of Cc1cc2cccc(CO)c2[nH]1 (calculated, gas phase, atoms numbered as in the SMILES, hydrogens last, ±0.4 kJ/mol)

conformer: shape, energy above the lowest (kJ/mol)
- 1: C7-C8-C9-O10 -136°; C8-C9-O10-H22 58°, 0.00
- 2: C7-C8-C9-O10 -142°; C8-C9-O10-H22 180°; hydrogen bond N12-H···O10 2.25 Å, 6.25